Geometry (calculated, isolated molecules, Å, at the energy minimum)

52
C15H28FN5O2S
C 1.24 -1.99 2.02
H 1.42 0.17 0.80
H 1.62 -3.67 3.31
H -1.74 0.35 -4.28
C -0.82 0.16 -1.06
H -1.78 -4.42 4.25
H 0.93 4.17 -1.34
H 2.60 5.54 -0.11
N 1.24 -0.53 0.09
N -1.48 0.68 -2.25
H 0.74 -1.81 -2.22
H 1.55 4.68 1.03
C 0.88 -1.76 0.56
H -1.45 2.57 -1.45
H 0.65 -1.22 3.93
H 0.07 -0.21 2.62
F -0.17 -5.58 3.98
H 3.19 4.11 0.73
H -1.00 -4.10 1.95
H -1.20 -0.84 -0.87
N -2.60 2.51 -3.24
H -0.25 -3.79 4.88
C 2.31 4.56 0.27
N -3.84 2.48 -2.54
C -1.19 -0.07 -3.44
O 0.93 2.16 0.77
H 1.32 -4.14 1.64
H -0.56 2.46 -2.99
C 1.32 2.34 -0.37
C 1.02 -3.45 2.42
H -3.70 2.76 -1.57
H -2.47 3.44 -3.60
H -1.07 0.80 -0.21
C 1.79 3.69 -0.86
H 1.58 1.60 -2.25
C -0.72 -4.31 4.05
C 0.72 0.05 -1.14
C -1.00 -2.12 2.86
H 2.27 -1.66 2.18
C 0.25 -1.24 2.92
H 2.23 -0.87 -2.37
C -1.45 2.11 -2.45
C -0.48 -3.57 2.75
H -1.49 -1.11 -3.29
H 2.55 3.55 -1.64
C 1.15 -0.81 -2.34
H -1.65 -1.97 3.73
N 1.34 1.35 -1.30
S 0.58 -0.09 -3.90
O 0.32 -2.61 -0.13
H -4.13 1.51 -2.51
H -1.59 -1.87 1.98
SMILES: CCC(=O)N[C@]1(NC(=O)[C@H]2CC[C@H](CF)C2)CSCN(CNN)C1